# Computed effects of one substituent (gas phase, 298.15 K, machine-learned potential, ±2 kJ/mol)

## Bond dissociation enthalpy

| substituent | molecule | product | bond dissociation enthalpy (kJ/mol) |
| --- | --- | --- | --- |
| vinyl | C=CCCCCP(=O)(O)O | [CH2]C=C + [CH2]CCP(=O)(O)O | 314.4 |
| formyl | O=CCCCCP(=O)(O)O | [CH2]C=O + [CH2]CCP(=O)(O)O | 356.7 |
| methyl | CCCCCP(=O)(O)O | [CH2]C + [CH2]CCP(=O)(O)O | 370.9 |
| H | CCCCP(=O)(O)O | [CH3] + [CH2]CCP(=O)(O)O | 375.3 |
| fluoro | O=P(O)(O)CCCCF | [CH2]CCP(=O)(O)O + [CH2]F | 388.4 |

| substituent | molecule | product | bond dissociation enthalpy (kJ/mol) |
| --- | --- | --- | --- |
| difluoromethyl | CC(CCc1ccccc1)OC(=O)CC(F)F | CC([CH]Cc1ccccc1)OC(=O)CC(F)F + [H] | 413.4 |
| 2-oxopropyl | CC(=O)CCC(=O)OC(C)CCc1ccccc1 | CC(=O)CCC(=O)OC(C)[CH]Cc1ccccc1 + [H] | 415.6 |
| ethyl | CCCC(=O)OC(C)CCc1ccccc1 | CCCC(=O)OC(C)[CH]Cc1ccccc1 + [H] | 418.4 |
| H | CC(=O)OC(C)CCc1ccccc1 | CC(=O)OC(C)[CH]Cc1ccccc1 + [H] | 418.9 |
| bromo | CC(CCc1ccccc1)OC(=O)CBr | CC([CH]Cc1ccccc1)OC(=O)CBr + [H] | 419.5 |

## Deprotonation enthalpy

| substituent | molecule | product | deprotonation enthalpy (kJ/mol) |
| --- | --- | --- | --- |
| nitro | CC(=O)OCNC(=O)NC[N+](=O)[O-] | CC(=O)OCNC(=O)N[CH-][N+](=O)[O-] | 1451.7 |
| carboxy | CC(=O)OCNC(=O)NCC(=O)O | CC(=O)OCNC(=O)N[CH-]C(=O)O | 1468.9 |
| methylsulfonyl | CC(=O)OCNC(=O)NCS(C)(=O)=O | CC(=O)OCNC(=O)N[CH-]S(C)(=O)=O | 1477.2 |
| carbamoyl | CC(=O)OCNC(=O)NCC(N)=O | CC(=O)OCNC(=O)N[CH-]C(N)=O | 1500.2 |
| methoxycarbonyl | COC(=O)CNC(=O)NCOC(C)=O | COC(=O)[CH-]NC(=O)NCOC(C)=O | 1509.4 |